**Bond dissociation enthalpies of NCc1ccccc1C(F)(F)F (calculated, gas phase, 298.15 K, from a machine-learned potential, ±0.02 eV)**

bond,radicals formed,bond dissociation enthalpy (eV)
C-N,amino radical ([NH2]) + [CH2]c1ccccc1C(F)(F)F,3.185
C-C,[CH2]N + FC(F)(F)c1[c]cccc1,4.152
C-C,NCc1[c]cccc1 + F[C](F)F,4.750
C-F,NCc1ccccc1[C](F)F + fluorine atom ([F]),5.207
N-H,[NH]Cc1ccccc1C(F)(F)F + hydrogen atom ([H]),4.330
C-H,N[CH]c1ccccc1C(F)(F)F + hydrogen atom ([H]),3.541
C-H,NCc1[c]cccc1C(F)(F)F + hydrogen atom ([H]),4.894
C-H,NCc1c[c]ccc1C(F)(F)F + hydrogen atom ([H]),4.894
C-H,NCc1cc[c]cc1C(F)(F)F + hydrogen atom ([H]),4.923
C-H,NCc1ccc[c]c1C(F)(F)F + hydrogen atom ([H]),4.928